# Enthalpies of isomers of C5H7FN2O, calculated (isolated molecules, 298.15 K, from a machine-learned potential, ±0.19 kcal/mol)

isomer,relative enthalpy (kcal/mol)
N#C[C@@](N)(F)C[C@@H]1CO1,1.3
N#C[C@@](N)(F)C[C@H]1CO1,0.0